Relaxed molecules, computed positions (pm). Atoms in the order of the SMILES, hydrogens last

atom x y z
C1 72.2 -124.5 -272.7
C2 119.5 -199.3 -150.4
O3 109.7 -319.5 -142.1
C4 184.7 -116.4 -39.7
C5 212.3 -198.2 83.0
C6 194.3 -152.4 206.9
C7 145.0 -14.1 237.3
C8 156.3 77.6 116.0
C9 103.1 8.7 -8.9
O10 -31.0 -36.2 10.4
C11 -133.0 53.5 -0.1
C12 -118.0 188.3 -31.9
C13 -231.3 269.0 -42.4
C14 -358.2 217.3 -21.4
C15 -372.0 82.3 10.8
C16 -260.5 0.8 21.5
H17 51.4 -195.7 -352.1
H18 146.8 -52.3 -305.8
H19 -18.9 -69.7 -248.7
H20 279.8 -82.1 -82.9
H21 245.8 -299.7 66.5
H22 213.7 -218.2 290.7
H23 40.9 -19.3 270.2
H24 201.5 28.2 320.6
H25 102.7 170.8 133.9
H26 261.0 102.7 98.0
H27 106.4 76.3 -94.8
H28 -20.6 231.7 -48.2
H29 -218.9 373.4 -67.3
H30 -445.1 280.7 -29.8
H31 -470.1 40.2 27.5
H32 -269.4 -104.1 45.8

Bonds of each atom but hydrogen, with their lengths:
C1: C2 151.0, H17 108.7, H18 109.0, H19 109.0
C2: C1 151.0, O3 120.9, C4 152.9
O3: C2 120.9
C4: C2 152.9, C5 150.0, C9 152.5, H20 109.9
C5: C4 150.0, C6 133.3, H21 108.2
C6: C5 133.3, C7 149.9, H22 108.3
C7: C6 149.9, C8 152.5, H23 109.3, H24 109.2
C8: C7 152.5, C9 152.2, H25 109.0, H26 109.2
C9: C4 152.5, C8 152.2, O10 142.7, H27 109.4
O10: C9 142.7, C11 136.2
C11: O10 136.2, C12 139.3, C16 139.6
C12: C11 139.3, C13 139.5, H28 107.9
C13: C12 139.5, C14 138.6, H29 108.0
C14: C13 138.6, C15 139.5, H30 107.9
C15: C14 139.5, C16 138.5, H31 108.1
C16: C11 139.6, C15 138.5, H32 108.0

Double bonds: C2=O3, C5=C6
Aromatic bonds: C11:C12, C11:C16, C12:C13, C13:C14, C14:C15, C15:C16

SMILES: CC(=O)[C@@H]1C=CCC[C@@H]1Oc1ccccc1

atom x y z
C1 167.3 -221.0 80.1
O2 143.4 -88.1 36.3
C3 49.2 -76.8 -68.2
O4 -73.1 -135.5 -34.4
C5 34.6 73.0 -96.1
C6 -35.8 145.5 15.2
C7 31.9 181.8 131.9
C8 -34.4 244.9 236.4
C9 -169.7 270.8 222.9
F10 -234.3 331.9 323.7
C11 -240.4 236.4 109.4
C12 -172.1 173.5 5.7
C13 101.8 -146.5 -192.0
C14 43.4 -269.5 -244.7
O15 17.4 -142.9 -306.5
H16 234.6 -213.3 164.9
H17 74.7 -269.3 111.1
H18 214.7 -281.0 2.1
H19 -118.5 -75.2 25.5
H20 -21.6 82.9 -188.8
H21 134.4 113.6 -111.8
H22 137.3 159.5 141.0
H23 16.8 273.9 326.9
H24 -345.9 258.8 102.8
H25 -225.6 146.6 -84.5
H26 206.2 -124.7 -212.1
H27 -41.5 -312.5 -193.6
H28 105.2 -336.5 -303.0

Bonds of each atom but hydrogen, with their lengths:
C1: O2 142.0, H16 108.5, H17 108.9, H18 109.2
O2: C1 142.0, C3 141.1
C3: O2 141.1, O4 139.8, C5 153.1, C13 151.5
O4: C3 139.8, H19 96.4
C5: C3 153.1, C6 150.3, H20 108.9, H21 108.9
C6: C5 150.3, C7 139.7, C12 139.5
C7: C6 139.7, C8 138.9, H22 108.1
C8: C7 138.9, C9 138.4, H23 107.9
C9: C8 138.4, F10 134.4, C11 138.1
F10: C9 134.4
C11: C9 138.1, C12 139.2, H24 108.1
C12: C6 139.5, C11 139.2, H25 108.3
C13: C3 151.5, C14 146.0, O15 142.3, H26 108.5
C14: C13 146.0, O15 143.3, H27 108.0, H28 108.2
O15: C13 142.3, C14 143.3

Aromatic bonds: C6:C7, C6:C12, C7:C8, C8:C9, C9:C11, C11:C12

SMILES: CO[C@@](O)(Cc1ccc(F)cc1)[C@H]1CO1

atom x y z
O1 -198.4 -238.2 244.0
O2 -250.8 -112.3 292.3
C3 -268.9 -29.1 178.0
C4 -138.8 17.7 121.5
C5 -94.9 -20.3 1.0
C6 31.5 18.3 -62.5
C7 71.2 -47.4 -179.2
C8 190.7 -16.2 -242.9
C9 271.5 82.9 -189.2
Cl10 420.4 123.6 -267.3
C11 234.2 150.7 -73.6
C12 114.8 118.3 -11.2
H13 -103.4 -222.7 250.6
H14 -327.4 54.1 217.4
H15 -327.6 -82.4 103.2
H16 -79.2 82.2 185.0
H17 -157.6 -87.4 -56.9
H18 7.8 -124.7 -220.7
H19 220.9 -67.6 -332.8
H20 298.1 228.3 -34.0
H21 86.0 172.5 77.7

Bonds of each atom but hydrogen, with their lengths:
O1: O2 144.7, H13 96.5
O2: O1 144.7, C3 142.5
C3: O2 142.5, C4 149.4, H14 109.1, H15 109.0
C4: C3 149.4, C5 133.8, H16 108.4
C5: C4 133.8, C6 146.6, H17 108.6
C6: C5 146.6, C7 139.7, C12 139.9
C7: C6 139.7, C8 139.0, H18 108.2
C8: C7 139.0, C9 138.7, H19 107.9
C9: C8 138.7, Cl10 173.0, C11 139.1
Cl10: C9 173.0
C11: C9 139.1, C12 138.6, H20 108.0
C12: C6 139.9, C11 138.6, H21 108.0

Double bond: C4=C5
Aromatic bonds: C6:C7, C6:C12, C7:C8, C8:C9, C9:C11, C11:C12

C4=C5 E: C3 and C6 on opposite sides

SMILES: OOC/C=C/c1ccc(Cl)cc1

atom x y z
C1 -172.4 8.8 198.2
C2 -63.6 -96.3 214.9
C3 75.3 -42.8 183.1
N4 88.8 1.0 45.2
C5 112.2 -87.5 -53.5
O6 130.1 -206.6 -35.8
C7 123.1 -30.1 -194.9
C8 32.3 84.7 -226.1
O9 13.2 183.5 -158.6
O10 -28.2 66.9 -344.2
O11 -112.6 178.8 -375.8
H12 -270.5 -32.1 221.6
H13 -154.9 93.8 264.3
H14 -175.7 46.1 95.9
H15 -62.9 -133.2 317.6
H16 -83.1 -182.0 150.3
H17 150.1 -119.8 200.5
H18 98.5 42.6 246.8
H19 67.2 95.9 19.5
H20 106.7 -111.5 -264.9
H21 225.3 5.9 -208.0
H22 -98.9 234.3 -296.2

Bonds of each atom but hydrogen, with their lengths:
C1: C2 152.2, H12 108.8, H13 109.1, H14 108.9
C2: C1 152.2, C3 152.2, H15 109.1, H16 109.1
C3: C2 152.2, N4 145.3, H17 108.8, H18 109.0
N4: C3 145.3, C5 134.6, H19 100.7
C5: N4 134.6, O6 121.7, C7 153.0
O6: C5 121.7
C7: C5 153.0, C8 149.7, H20 108.6, H21 109.1
C8: C7 149.7, O9 121.2, O10 133.9
O9: C8 121.2
O10: C8 133.9, O11 143.7
O11: O10 143.7, H22 98.0

Double bonds: C5=O6, C8=O9

SMILES: CCCNC(=O)CC(=O)OO

atom x y z
O1 -227.6 -97.4 -13.3
C2 -136.3 -101.2 65.3
O3 -132.2 -187.2 168.6
C4 -17.5 -13.5 61.4
C5 -40.0 128.4 14.4
C6 26.9 30.7 -75.8
C7 173.0 42.0 -102.9
F8 225.3 -80.6 -129.7
F9 238.8 90.2 6.1
H10 -213.0 -239.7 163.2
H11 58.2 -30.6 136.1
H12 21.1 203.8 61.5
H13 -141.6 155.4 -9.7
H14 -31.2 -7.5 -158.4
H15 196.3 107.0 -187.0

Bonds of each atom but hydrogen, with their lengths:
O1: C2 120.5
C2: O1 120.5, O3 134.5, C4 147.7
O3: C2 134.5, H10 96.5
C4: C2 147.7, C5 151.2, C6 150.8, H11 107.7
C5: C4 151.2, C6 148.9, H12 107.9, H13 107.9
C6: C4 150.8, C5 148.9, C7 149.0, H14 108.0
C7: C6 149.0, F8 136.0, F9 136.1, H15 108.8
F8: C7 136.0
F9: C7 136.1

Double bond: O1=C2

SMILES: O=C(O)[C@@H]1C[C@H]1C(F)F

atom x y z
C1 -182.7 230.2 -36.9
C2 -100.0 158.4 68.1
C3 -75.6 246.9 189.2
N4 27.2 117.1 6.9
C5 107.6 27.8 89.7
C6 175.8 -80.2 4.4
C7 75.2 -167.0 -65.9
C8 52.6 -154.0 -202.9
C9 -44.5 -230.6 -266.8
C10 -120.4 -321.4 -194.1
C11 -98.2 -335.6 -57.4
C12 -1.5 -258.9 6.1
C13 217.4 105.6 162.1
O14 278.0 61.2 255.8
O15 243.0 225.1 108.3
H16 -131.2 320.5 -70.1
H17 -200.0 166.4 -123.6
H18 -279.6 258.6 3.9
H19 -154.8 69.0 101.1
H20 -170.8 274.8 234.2
H21 -23.1 337.9 160.1
H22 -16.6 196.4 265.6
H23 5.9 70.5 -80.5
H24 47.2 -21.6 166.6
H25 239.2 -139.3 70.3
H26 240.5 -31.4 -68.9
H27 112.3 -84.0 -260.1
H28 -60.6 -219.3 -373.2
H29 -195.8 -381.0 -243.4
H30 -156.4 -406.6 -0.4
H31 15.5 -270.6 112.4
H32 174.6 235.3 39.0

Bonds of each atom but hydrogen, with their lengths:
C1: C2 151.7, H16 109.1, H17 109.0, H18 108.9
C2: C1 151.7, C3 152.0, N4 147.1, H19 109.9
C3: C2 152.0, H20 108.9, H21 109.0, H22 108.9
N4: C2 147.1, C5 145.9, H23 101.3
C5: N4 145.9, C6 153.6, C13 152.8, H24 109.6
C6: C5 153.6, C7 150.3, H25 108.9, H26 109.3
C7: C6 150.3, C8 139.5, C12 139.7
C8: C7 139.5, C9 139.2, H27 108.3
C9: C8 139.2, C10 138.9, H28 108.2
C10: C9 138.9, C11 139.2, H29 108.0
C11: C10 139.2, C12 138.8, H30 108.1
C12: C7 139.7, C11 138.8, H31 108.3
C13: C5 152.8, O14 120.1, O15 133.5
O14: C13 120.1
O15: C13 133.5, H32 97.9

Double bond: C13=O14
Aromatic bonds: C7:C8, C7:C12, C8:C9, C9:C10, C10:C11, C11:C12

C5 [C@@H]: H24, C6, C13 clockwise seen from N4

SMILES: CC(C)N[C@@H](Cc1ccccc1)C(=O)O

atom x y z
O1 -248.8 -78.5 -128.7
N2 -192.5 -11.2 -46.9
C3 -43.0 -8.8 -60.8
C4 15.7 -57.3 70.5
C5 -16.2 36.2 183.4
C6 85.4 70.2 282.7
O7 52.3 161.6 177.7
O8 2.9 -92.6 -164.5
C9 28.0 -32.2 -282.1
F10 52.1 -125.4 -371.9
F11 134.7 47.9 -274.5
F12 -73.5 43.4 -323.9
H13 -17.1 95.8 -78.2
H14 123.6 -63.6 57.6
H15 -22.1 -157.5 91.5
H16 -120.4 44.7 211.6
H17 183.7 25.4 274.7
H18 55.1 101.6 381.6

Bonds of each atom but hydrogen, with their lengths:
O1: N2 120.0
N2: O1 120.0, C3 150.2
C3: N2 150.2, C4 151.8, O8 141.0, H13 109.2
C4: C3 151.8, C5 150.0, H14 108.9, H15 109.1
C5: C4 150.0, C6 146.1, O7 143.0, H16 108.3
C6: C5 146.1, O7 143.1, H17 108.3, H18 108.1
O7: C5 143.0, C6 143.1
O8: C3 141.0, C9 134.6
C9: O8 134.6, F10 131.6, F11 133.6, F12 133.3
F10: C9 131.6
F11: C9 133.6
F12: C9 133.3

Double bond: O1=N2

C3 [C@@H]: H13, C4, O8 clockwise seen from N2

SMILES: O=N[C@@H](C[C@H]1CO1)OC(F)(F)F

atom x y z
C1 134.9 214.9 -235.7
C2 108.3 119.8 -145.3
C3 -22.1 122.8 -71.8
O4 -86.7 -2.6 -88.3
C5 -202.8 -18.2 -21.0
C6 -266.0 70.3 56.8
C7 -394.9 35.1 123.9
O8 -386.0 34.2 265.5
C9 -309.1 -73.5 313.9
C10 204.9 13.2 -110.7
C11 204.3 -46.4 15.8
C12 297.3 -143.7 50.0
C13 390.5 -182.2 -44.5
F14 480.3 -276.8 -12.4
C15 393.2 -127.7 -171.5
C16 299.7 -30.4 -203.7
H17 60.9 289.7 -260.4
H18 230.6 221.5 -285.1
H19 -85.4 202.9 -110.5
H20 -6.4 141.3 35.0
H21 -243.5 -117.1 -38.2
H22 -226.3 169.2 74.8
H23 -430.1 -62.4 88.2
H24 -471.5 109.2 101.2
H25 -204.9 -66.8 281.7
H26 -313.5 -69.4 422.4
H27 -350.0 -169.2 279.9
H28 130.9 -16.9 89.3
H29 297.9 -189.6 147.8
H30 466.2 -162.0 -243.2
H31 299.0 10.7 -303.7

Bonds of each atom but hydrogen, with their lengths:
C1: C2 133.9, H17 108.1, H18 107.9
C2: C1 133.9, C3 149.7, C10 148.0
C3: C2 149.7, O4 142.0, H19 109.2, H20 109.5
O4: C3 142.0, C5 135.1
C5: O4 135.1, C6 133.7, H21 108.3
C6: C5 133.7, C7 149.5, H22 108.1
C7: C6 149.5, O8 141.9, H23 109.6, H24 109.0
O8: C7 141.9, C9 140.9
C9: O8 140.9, H25 109.3, H26 108.7, H27 109.5
C10: C2 148.0, C11 139.8, C16 139.8
C11: C10 139.8, C12 138.9, H28 108.0
C12: C11 138.9, C13 138.2, H29 108.0
C13: C12 138.2, F14 134.3, C15 138.2
F14: C13 134.3
C15: C13 138.2, C16 138.7, H30 107.9
C16: C10 139.8, C15 138.7, H31 108.1

Double bonds: C1=C2, C5=C6
Aromatic bonds: C10:C11, C10:C16, C11:C12, C12:C13, C13:C15, C15:C16

C5=C6 E: O4 and C7 on opposite sides

SMILES: C=C(CO/C=C/COC)c1ccc(F)cc1